# Bond dissociation enthalpy by substituent, calculated (isolated molecules, 298.15 K, ±0.5 kcal/mol)

substituent: molecule, product, bond dissociation enthalpy (kcal/mol)
bromo: FCCBr, [F] + [CH2]CBr, 108.9
methylsulfinyl: CS(=O)CCF, [CH2]CS(C)=O + [F], 110.5
trimethylsilyl: C[Si](C)(C)CCF, [CH2]C[Si](C)(C)C + [F], 111.2
chloro: FCCCl, [F] + [CH2]CCl, 111.2
methylthio: CSCCF, [CH2]CSC + [F], 111.6
nitro: O=[N+]([O-])CCF, [CH2]C[N+](=O)[O-] + [F], 111.8
trifluoromethoxy: FCCOC(F)(F)F, [F] + [CH2]COC(F)(F)F, 112.0
4-pyridyl: FCCc1ccncc1, [F] + [CH2]Cc1ccncc1, 113.1
vinyl: C=CCCF, [CH2]CC=C + [F], 113.1
carbamoyl: NC(=O)CCF, [CH2]CC(N)=O + [F], 113.2
cyclobutyl: FCCC1CCC1, [F] + [CH2]CC1CCC1, 113.2
cyanomethyl: N#CCCCF, [CH2]CCC#N + [F], 113.2
oxiranyl: FCCC1CO1, [F] + [CH2]CC1CO1, 113.3
4-fluorophenyl: FCCc1ccc(F)cc1, [F] + [CH2]Cc1ccc(F)cc1, 113.3
fluoromethyl: FCCCF, [F] + [CH2]CCF, 113.3
4-methoxyphenyl: COc1ccc(CCF)cc1, [CH2]Cc1ccc(OC)cc1 + [F], 113.7
4-aminophenyl: Nc1ccc(CCF)cc1, [CH2]Cc1ccc(N)cc1 + [F], 113.7
hydroxy: OCCF, [CH2]CO + [F], 113.8
amino: NCCF, [CH2]CN + [F], 113.9
acetamido: CC(=O)NCCF, [CH2]CNC(C)=O + [F], 114.2

4-fluorophenyl: C=CCC(CC=O)c1ccc(F)cc1, [CH2]C(CC=C)c1ccc(F)cc1 + [CH]=O, 83.5
allyl: C=CCC(CC=C)CC=O, [CH2]C(CC=C)CC=C + [CH]=O, 83.6
cyclobutyl: C=CCC(CC=O)C1CCC1, [CH2]C(CC=C)C1CCC1 + [CH]=O, 83.7
methyl: C=CCC(C)CC=O, [CH2]C(C)CC=C + [CH]=O, 83.9
dihydroxyboryl: C=CCC(CC=O)B(O)O, [CH2]C(CC=C)B(O)O + [CH]=O, 84.2
H: C=CCCCC=O, [CH2]CCC=C + [CH]=O, 84.2

mercapto: C#CCCCCS, C#CC[CH2] + [CH2]CS, 89.4
methylthio: C#CCCCCSC, C#CC[CH2] + [CH2]CSC, 89.5
H: C#CCCCC, C#CC[CH2] + [CH2]C, 89.6
aminomethyl: C#CCCCCCN, C#CC[CH2] + [CH2]CCN, 89.9
isopropyl: C#CCCCCC(C)C, C#CC[CH2] + [CH2]CC(C)C, 89.9
methylsulfonyl: C#CCCCCS(C)(=O)=O, C#CC[CH2] + [CH2]CS(C)(=O)=O, 90.1
hydroxymethyl: C#CCCCCCO, C#CC[CH2] + [CH2]CCO, 90.2
formyl: C#CCCCCC=O, C#CC[CH2] + [CH2]CC=O, 90.2
benzyl: C#CCCCCCc1ccccc1, C#CC[CH2] + [CH2]CCc1ccccc1, 90.3
vinyl: C#CCCCCC=C, C#CC[CH2] + [CH2]CC=C, 90.4
amino: C#CCCCCN, C#CC[CH2] + [CH2]CN, 90.4
chloro: C#CCCCCCl, C#CC[CH2] + [CH2]CCl, 90.5
carboxy: C#CCCCCC(=O)O, C#CC[CH2] + [CH2]CC(=O)O, 90.6
methoxycarbonyl: C#CCCCCC(=O)OC, C#CC[CH2] + [CH2]CC(=O)OC, 90.7
carbamoyl: C#CCCCCC(N)=O, C#CC[CH2] + [CH2]CC(N)=O, 90.8
phenyl: C#CCCCCc1ccccc1, C#CC[CH2] + [CH2]Cc1ccccc1, 90.8
methoxy: C#CCCCCOC, C#CC[CH2] + [CH2]COC, 91.2
ethynyl: C#CCCCCC#C, C#CC[CH2] + C#CC[CH2], 91.4
cyano: C#CCCCCC#N, C#CC[CH2] + [CH2]CC#N, 92.0
nitro: C#CCCCC[N+](=O)[O-], C#CC[CH2] + [CH2]C[N+](=O)[O-], 92.3